Vibrations (computed, gas phase, harmonic)

c1cc(C[C@@]23CCCS[C@H]2CNC3)c2cccnc2c1, C17H20N2S:

Harmonic vibrations (cm^-1): 35, 65, 80, 118, 149, 172, 175, 184, 192, 243, 281, 305, 337, 344, 378, 410, 424, 441, 453, 476, 480, 524, 526, 556, 570, 596, 616, 656, 682, 718, 736, 764, 812, 818, 825, 830, 845, 854, 872, 897, 913, 924, 934, 944, 965, 978, 995, 1019, 1021, 1022, 1040, 1057, 1074, 1087, 1091, 1114, 1118, 1125, 1146, 1170, 1178, 1184, 1205, 1228, 1234, 1240, 1264, 1275, 1281, 1289, 1302, 1322, 1329, 1356, 1359, 1360, 1385, 1386, 1390, 1400, 1435, 1437, 1447, 1469, 1482, 1494, 1504, 1509, 1529, 1536, 1544, 1618, 1642, 1657, 2990, 3001, 3017, 3031, 3033, 3037, 3074, 3078, 3086, 3087, 3088, 3109, 3116, 3159, 3175, 3179, 3193, 3202, 3211, 3574
Zero-point energy: 896.5 kJ/mol
Entropy at 298.15 K (vibrations below 60 cm^-1 counted as 60): 526.6 J/(mol K)
Rotational constants (GHz): 0.627, 0.221, 0.178

CS(=O)(=O)N1CCC(S)CC1, C6H13NO2S2:

Harmonic vibrations (cm^-1): 54, 69, 152, 158, 201, 212, 234, 262, 278, 282, 338, 364, 427, 455, 470, 475, 525, 551, 707, 737, 793, 829, 893, 922, 950, 964, 978, 980, 1004, 1047, 1086, 1136, 1152, 1182, 1200, 1209, 1278, 1283, 1299, 1325, 1354, 1356, 1375, 1382, 1388, 1409, 1418, 1463, 1470, 1477, 1490, 1502, 1513, 2694, 2962, 2963, 3027, 3047, 3051, 3060, 3107, 3110, 3137, 3137, 3165, 3168
Zero-point energy: 518.5 kJ/mol
Entropy at 298.15 K (vibrations below 60 cm^-1 counted as 60): 445.7 J/(mol K)
Rotational constants (GHz): 2.263, 0.411, 0.387

Cc1cc(OCCCl)c(C(F)(F)F)cc1S, C10H10ClF3OS:

Harmonic vibrations (cm^-1): 27, 52, 59, 70, 97, 124, 134, 152, 164, 174, 207, 225, 244, 264, 289, 314, 338, 398, 412, 463, 474, 528, 571, 596, 632, 649, 696, 738, 755, 782, 816, 822, 865, 921, 951, 1006, 1033, 1060, 1067, 1090, 1105, 1109, 1185, 1188, 1217, 1218, 1276, 1290, 1298, 1314, 1328, 1341, 1415, 1420, 1437, 1487, 1502, 1504, 1523, 1541, 1617, 1661, 2695, 3032, 3034, 3086, 3100, 3107, 3135, 3174, 3209, 3217
Zero-point energy: 484.6 kJ/mol
Entropy at 298.15 K (vibrations below 60 cm^-1 counted as 60): 548.5 J/(mol K)
Rotational constants (GHz): 0.544, 0.232, 0.168

C[Si](C)(C)C/C(O)=C/OC(F)(F)F, C7H13F3O2Si:

Harmonic vibrations (cm^-1): 17, 30, 42, 63, 99, 118, 147, 160, 165, 174, 183, 213, 225, 238, 256, 318, 339, 450, 452, 516, 561, 588, 627, 640, 676, 680, 684, 688, 708, 714, 719, 740, 787, 822, 869, 878, 880, 898, 931, 1106, 1148, 1192, 1209, 1219, 1253, 1290, 1291, 1295, 1298, 1364, 1403, 1448, 1456, 1459, 1462, 1469, 1472, 1478, 1744, 3027, 3028, 3030, 3034, 3094, 3108, 3109, 3110, 3112, 3114, 3128, 3258, 3781
Zero-point energy: 516.1 kJ/mol
Entropy at 298.15 K (vibrations below 60 cm^-1 counted as 60): 539.6 J/(mol K)
Rotational constants (GHz): 1.421, 0.317, 0.308

N#C[C@@H](CC(F)F)C(F)F, C5H5F4N:

Harmonic vibrations (cm^-1): 47, 75, 86, 111, 152, 202, 245, 353, 393, 448, 487, 561, 579, 586, 716, 852, 912, 982, 1089, 1118, 1130, 1140, 1160, 1189, 1244, 1293, 1342, 1369, 1405, 1410, 1426, 1453, 1489, 2298, 3080, 3087, 3102, 3117, 3149
Zero-point energy: 268.4 kJ/mol
Entropy at 298.15 K (vibrations below 60 cm^-1 counted as 60): 416.5 J/(mol K)
Rotational constants (GHz): 1.703, 0.841, 0.686

O=CC/N=C/CCl, C4H6ClNO:

Harmonic vibrations (cm^-1): 37, 65, 93, 134, 289, 305, 406, 480, 577, 749, 760, 874, 985, 1050, 1078, 1094, 1130, 1214, 1235, 1282, 1323, 1391, 1412, 1466, 1481, 1726, 1787, 2961, 3015, 3045, 3071, 3094, 3175
Zero-point energy: 255.9 kJ/mol
Entropy at 298.15 K (vibrations below 60 cm^-1 counted as 60): 377.8 J/(mol K)
Rotational constants (GHz): 12.359, 0.639, 0.630